**Calculated proton affinities (gas phase, 298.15 K, machine-learned potential, ±2 kJ/mol)**

C=CCOCC=CCC#N:

ion formed,atom,proton affinity (kJ/mol)
C=CC[OH+]CC=CCC#N,O,853
C=CCOCC=CCC#[NH+],N,807

C=CCOCC=CCCl:

ion formed,atom,proton affinity (kJ/mol)
C=CC[OH+]CC=CCCl,O,849

C=CCOCC=CCF:

ion formed,atom,proton affinity (kJ/mol)
C=CC[OH+]CC=CCF,O,854

C=CCOCC=CCN:

ion formed,atom,proton affinity (kJ/mol)
C=CCOCC=CC[NH3+],N,971